Calculated forces (±0.009 eV/Å), one bond to hydrogen stretched or pressed. Atoms in the order of the SMILES, hydrogens last

molecule       bond    relaxed length (Å)  length (Å)  force on H, away from its neighbour (eV/Å)  energy above the relaxed shape (eV)
CO[SiH2]OCC#N  C1–H10  1.086               1.195       -2.679                                      0.162
C#CCO/C=C\CO   C5–H12  1.084               1.409       -4.625                                      1.020